Bond dissociation enthalpies, calculated (gas phase, 298.15 K, ±2 kJ/mol)

O=C(Cc1ccccc1)NCF

| bond | radicals formed | bond dissociation enthalpy (kJ/mol) |
| --- | --- | --- |
| C-H | O=C(Cc1cc[c]cc1)NCF + hydrogen atom ([H]) | 473.0 |
| C-H | O=C(Cc1[c]cccc1)NCF + hydrogen atom ([H]) | 472.1 |
| C-H | O=C(Cc1c[c]ccc1)NCF + hydrogen atom ([H]) | 472.0 |
| N-H | O=C(Cc1ccccc1)[N]CF + hydrogen atom ([H]) | 459.3 |
| C-F | [CH2]NC(=O)Cc1ccccc1 + fluorine atom ([F]) | 455.6 |
| C-N | [NH]C(=O)Cc1ccccc1 + [CH2]F | 426.3 |
| C-C | [CH2]C(=O)NCF + phenyl radical ([c]1ccccc1) | 417.9 |
| C-H | O=C(Cc1ccccc1)N[CH]F + hydrogen atom ([H]) | 412.8 |
| C-N | O=[C]Cc1ccccc1 + [NH]CF | 405.5 |
| C-H | O=C([CH]c1ccccc1)NCF + hydrogen atom ([H]) | 367.0 |
| C-C | O=[C]NCF + benzyl radical ([CH2]c1ccccc1) | 322.3 |

C=CC(CC)OC(C)=N

| bond | radicals formed | bond dissociation enthalpy (kJ/mol) |
| --- | --- | --- |
| C-H | [CH]=CC(CC)OC(C)=N + hydrogen atom ([H]) | 466.1 |
| C-H | C=[C]C(CC)OC(C)=N + hydrogen atom ([H]) | 457.9 |
| C-H | [CH2]CC(C=C)OC(C)=N + hydrogen atom ([H]) | 424.9 |
| C-H | C=CC([CH]C)OC(C)=N + hydrogen atom ([H]) | 415.5 |
| C-C | vinyl radical ([CH]=C) + CC[CH]OC(C)=N | 413.5 |
| C-O | C=CC([O])CC + C[C]=N | 410.7 |
| N-H | C=CC(CC)OC(C)=[N] + hydrogen atom ([H]) | 410.1 |
| C-H | [CH2]C(=N)OC(C=C)CC + hydrogen atom ([H]) | 403.6 |
| C-C | C=CC(CC)O[C]=N + methyl radical ([CH3]) | 395.6 |
| C-C | [CH2]C(C=C)OC(C)=N + methyl radical ([CH3]) | 380.3 |
| C-H | C=C[C](CC)OC(C)=N + hydrogen atom ([H]) | 354.8 |
| C-C | C=C[CH]OC(C)=N + ethyl radical ([CH2]C) | 307.2 |
| C-O | C=C[CH]CC + CC(=N)[O] | 278.4 |

CC(=O)N1CCN(F)CC1

| bond | radicals formed | bond dissociation enthalpy (kJ/mol) |
| --- | --- | --- |
| C-H | [CH2]C(=O)N1CCN(F)CC1 + hydrogen atom ([H]) | 415.3 |
| C-H | CC(=O)N1C[CH]N(F)CC1 + hydrogen atom ([H]) | 405.7 |
| C-H | CC(=O)N1[CH]CN(F)CC1 + hydrogen atom ([H]) | 395.6 |
| C-N | acetyl radical (C[C]=O) + FN1CC[N]CC1 | 378.9 |
| C-C | methyl radical ([CH3]) + O=[C]N1CCN(F)CC1 | 362.2 |
| F-N | CC(=O)N1CC[N]CC1 + fluorine atom ([F]) | 299.1 |